# Computed bond lengths and angles (gas phase, atoms numbered as in the SMILES, hydrogens last)

## OCN1CC[C@H]2CS[C@@H](CCc3cnnc4nnoc34)S[C@H]2CC1

| bond | length (Å) |
| --- | --- |
| O1-C2 | 1.436 |
| C2-N3 | 1.422 |
| N3-C4 | 1.458 |
| C4-C5 | 1.531 |
| C5-C6 | 1.527 |
| C6-C7 | 1.538 |
| C7-S8 | 1.805 |
| S8-C9 | 1.822 |
| C9-C10 | 1.532 |
| C10-C11 | 1.530 |
| C11-C12 | 1.502 |
| C12:C13 | 1.394 |
| C13:N14 | 1.349 |
| N14:N15 | 1.321 |
| N15:C16 | 1.321 |
| C16:N17 | 1.397 |
| N17:N18 | 1.222 |
| N18:O19 | 1.547 |
| O19:C20 | 1.319 |
| C9-S21 | 1.821 |
| S21-C22 | 1.821 |
| C22-C23 | 1.530 |
| C23-C24 | 1.523 |
| C24-N3 | 1.465 |
| C22-C6 | 1.530 |
| C20:C12 | 1.389 |
| C20:C16 | 1.390 |
| O1-H25 | 0.960 |
| C2-H26 | 1.093 |
| C2-H27 | 1.091 |
| C4-H28 | 1.093 |
| C4-H29 | 1.090 |
| C5-H30 | 1.094 |
| C5-H31 | 1.091 |
| C6-H32 | 1.097 |
| C7-H33 | 1.090 |
| C7-H34 | 1.088 |
| C9-H35 | 1.090 |
| C10-H36 | 1.091 |
| C10-H37 | 1.093 |
| C11-H38 | 1.093 |
| C11-H39 | 1.091 |
| C13-H40 | 1.083 |
| C22-H41 | 1.091 |
| C23-H42 | 1.093 |
| C23-H43 | 1.091 |
| C24-H44 | 1.092 |
| C24-H45 | 1.097 |

| angle | value (degrees) |
| --- | --- |
| O1-C2-N3 | 110.6 |
| C2-N3-C4 | 114.1 |
| C2-N3-C24 | 111.1 |
| C4-N3-C24 | 117.3 |
| N3-C4-C5 | 117.2 |
| C4-C5-C6 | 114.9 |
| C5-C6-C7 | 106.9 |
| C5-C6-C22 | 114.8 |
| C7-C6-C22 | 111.8 |
| C6-C7-S8 | 115.6 |
| C7-S8-C9 | 100.3 |
| S8-C9-C10 | 114.4 |
| S8-C9-S21 | 113.7 |
| C10-C9-S21 | 109.1 |

## OCN1CC[C@H]2N[C@H](NO)CCNC[C@H]2[C@H]2SC[C@H]21

| bond | length (Å) |
| --- | --- |
| O1-C2 | 1.429 |
| C2-N3 | 1.429 |
| N3-C4 | 1.468 |
| C4-C5 | 1.521 |
| C5-C6 | 1.529 |
| C6-N7 | 1.462 |
| N7-C8 | 1.441 |
| C8-N9 | 1.469 |
| N9-O10 | 1.440 |
| C8-C11 | 1.526 |
| C11-C12 | 1.527 |
| C12-N13 | 1.465 |
| N13-C14 | 1.464 |
| C14-C15 | 1.528 |
| C15-C16 | 1.520 |
| C16-S17 | 1.847 |
| S17-C18 | 1.833 |
| C18-C19 | 1.555 |
| C19-N3 | 1.442 |
| C15-C6 | 1.538 |
| C19-C16 | 1.553 |
| O1-H20 | 0.959 |
| C2-H21 | 1.091 |
| C2-H22 | 1.088 |
| C4-H23 | 1.095 |
| C4-H24 | 1.094 |
| C5-H25 | 1.089 |
| C5-H26 | 1.092 |
| C6-H27 | 1.093 |
| N7-H28 | 1.010 |
| C8-H29 | 1.091 |
| N9-H30 | 1.017 |
| O10-H31 | 0.959 |
| C11-H32 | 1.093 |
| C11-H33 | 1.090 |
| C12-H34 | 1.097 |
| C12-H35 | 1.091 |
| N13-H36 | 1.007 |
| C14-H37 | 1.094 |
| C14-H38 | 1.093 |
| C15-H39 | 1.095 |
| C16-H40 | 1.091 |
| C18-H41 | 1.088 |
| C18-H42 | 1.087 |
| C19-H43 | 1.092 |

| angle | value (degrees) |
| --- | --- |
| O1-C2-N3 | 115.5 |
| C2-N3-C4 | 111.7 |
| C2-N3-C19 | 114.3 |
| C4-N3-C19 | 119.4 |
| N3-C4-C5 | 116.3 |
| C4-C5-C6 | 118.3 |
| C5-C6-N7 | 110.2 |
| C5-C6-C15 | 114.4 |
| N7-C6-C15 | 110.5 |
| C6-N7-C8 | 117.6 |
| N7-C8-N9 | 117.1 |
| N7-C8-C11 | 112.3 |
| N9-C8-C11 | 106.2 |
| C8-N9-O10 | 107.6 |

## OCN1CC[C@H]2N[C@H](NO)CCNC[C@H]2[C@H]2SC[C@@H]21

| bond | length (Å) |
| --- | --- |
| O1-C2 | 1.404 |
| C2-N3 | 1.447 |
| N3-C4 | 1.467 |
| C4-C5 | 1.535 |
| C5-C6 | 1.535 |
| C6-N7 | 1.467 |
| N7-C8 | 1.458 |
| C8-N9 | 1.467 |
| N9-O10 | 1.440 |
| C8-C11 | 1.527 |
| C11-C12 | 1.540 |
| C12-N13 | 1.453 |
| N13-C14 | 1.454 |
| C14-C15 | 1.545 |
| C15-C16 | 1.525 |
| C16-S17 | 1.845 |
| S17-C18 | 1.834 |
| C18-C19 | 1.535 |
| C19-N3 | 1.451 |
| C15-C6 | 1.544 |
| C19-C16 | 1.532 |
| O1-H20 | 0.961 |
| C2-H21 | 1.094 |
| C2-H22 | 1.097 |
| C4-H23 | 1.089 |
| C4-H24 | 1.092 |
| C5-H25 | 1.094 |
| C5-H26 | 1.093 |
| C6-H27 | 1.103 |
| N7-H28 | 1.012 |
| C8-H29 | 1.092 |
| N9-H30 | 1.017 |
| O10-H31 | 0.959 |
| C11-H32 | 1.091 |
| C11-H33 | 1.089 |
| C12-H34 | 1.093 |
| C12-H35 | 1.092 |
| N13-H36 | 1.009 |
| C14-H37 | 1.092 |
| C14-H38 | 1.091 |
| C15-H39 | 1.090 |
| C16-H40 | 1.093 |
| C18-H41 | 1.086 |
| C18-H42 | 1.088 |
| C19-H43 | 1.097 |

| angle | value (degrees) |
| --- | --- |
| O1-C2-N3 | 111.6 |
| C2-N3-C4 | 112.3 |
| C2-N3-C19 | 110.4 |
| C4-N3-C19 | 114.4 |
| N3-C4-C5 | 117.2 |
| C4-C5-C6 | 114.6 |
| C5-C6-N7 | 106.9 |
| C5-C6-C15 | 113.5 |
| N7-C6-C15 | 113.2 |
| C6-N7-C8 | 119.4 |
| N7-C8-N9 | 115.4 |
| N7-C8-C11 | 115.7 |
| N9-C8-C11 | 106.0 |
| C8-N9-O10 | 107.5 |

## OCN1CC[C@H]2N[C@H](NO)CCNC[C@@H]2[C@H]2SC[C@H]21

| bond | length (Å) |
| --- | --- |
| O1-C2 | 1.402 |
| C2-N3 | 1.452 |
| N3-C4 | 1.460 |
| C4-C5 | 1.519 |
| C5-C6 | 1.530 |
| C6-N7 | 1.475 |
| N7-C8 | 1.448 |
| C8-N9 | 1.474 |
| N9-O10 | 1.447 |
| C8-C11 | 1.522 |
| C11-C12 | 1.532 |
| C12-N13 | 1.472 |
| N13-C14 | 1.468 |
| C14-C15 | 1.519 |
| C15-C16 | 1.519 |
| C16-S17 | 1.841 |
| S17-C18 | 1.827 |
| C18-C19 | 1.537 |
| C19-N3 | 1.453 |
| C15-C6 | 1.550 |
| C19-C16 | 1.564 |
| O1-H20 | 0.965 |
| C2-H21 | 1.098 |
| C2-H22 | 1.092 |
| C4-H23 | 1.102 |
| C4-H24 | 1.088 |
| C5-H25 | 1.090 |
| C5-H26 | 1.092 |
| C6-H27 | 1.094 |
| N7-H28 | 1.009 |
| C8-H29 | 1.090 |
| N9-H30 | 1.016 |
| O10-H31 | 0.959 |
| C11-H32 | 1.093 |
| C11-H33 | 1.094 |
| C12-H34 | 1.091 |
| C12-H35 | 1.096 |
| N13-H36 | 1.009 |
| C14-H37 | 1.098 |
| C14-H38 | 1.093 |
| C15-H39 | 1.086 |
| C16-H40 | 1.088 |
| C18-H41 | 1.086 |
| C18-H42 | 1.088 |
| C19-H43 | 1.100 |

| angle | value (degrees) |
| --- | --- |
| O1-C2-N3 | 111.5 |
| C2-N3-C4 | 110.1 |
| C2-N3-C19 | 113.1 |
| C4-N3-C19 | 113.2 |
| N3-C4-C5 | 112.8 |
| C4-C5-C6 | 115.4 |
| C5-C6-N7 | 111.0 |
| C5-C6-C15 | 114.2 |
| N7-C6-C15 | 114.2 |
| C6-N7-C8 | 117.9 |
| N7-C8-N9 | 107.4 |
| N7-C8-C11 | 112.5 |
| N9-C8-C11 | 109.6 |
| C8-N9-O10 | 105.7 |

## OCN1CCC[C@H]1/C=N\O

| bond | length (Å) |
| --- | --- |
| O1-C2 | 1.418 |
| C2-N3 | 1.441 |
| N3-C4 | 1.462 |
| C4-C5 | 1.530 |
| C5-C6 | 1.546 |
| C6-C7 | 1.530 |
| C7-C8 | 1.495 |
| C8=N9 | 1.276 |
| N9-O10 | 1.413 |
| C7-N3 | 1.465 |
| O1-H11 | 0.962 |
| C2-H12 | 1.091 |
| C2-H13 | 1.088 |
| C4-H14 | 1.096 |
| C4-H15 | 1.089 |
| C5-H16 | 1.088 |
| C5-H17 | 1.088 |
| C6-H18 | 1.088 |
| C6-H19 | 1.089 |
| C7-H20 | 1.096 |
| C8-H21 | 1.084 |
| O10-H22 | 0.960 |

| angle | value (degrees) |
| --- | --- |
| O1-C2-N3 | 115.0 |
| C2-N3-C4 | 114.7 |
| C2-N3-C7 | 114.8 |
| C4-N3-C7 | 103.8 |
| N3-C4-C5 | 103.5 |
| C4-C5-C6 | 104.4 |
| C5-C6-C7 | 104.2 |
| C6-C7-C8 | 113.6 |
| C6-C7-N3 | 102.5 |
| C8-C7-N3 | 110.6 |
| C7-C8-N9 | 127.8 |
| C8-N9-O10 | 111.9 |

## OCN1CCC[C@H]2SC[C@H]3CCCC[C@@H]3[C@@H]21

| bond | length (Å) |
| --- | --- |
| O1-C2 | 1.412 |
| C2-N3 | 1.445 |
| N3-C4 | 1.466 |
| C4-C5 | 1.530 |
| C5-C6 | 1.528 |
| C6-C7 | 1.524 |
| C7-S8 | 1.801 |
| S8-C9 | 1.817 |
| C9-C10 | 1.542 |
| C10-C11 | 1.532 |
| C11-C12 | 1.521 |
| C12-C13 | 1.522 |
| C13-C14 | 1.522 |
| C14-C15 | 1.531 |
| C15-C16 | 1.553 |
| C16-N3 | 1.469 |
| C16-C7 | 1.532 |
| C15-C10 | 1.536 |
| O1-H17 | 0.962 |
| C2-H18 | 1.094 |
| C2-H19 | 1.090 |
| C4-H20 | 1.089 |
| C4-H21 | 1.092 |
| C5-H22 | 1.091 |
| C5-H23 | 1.092 |
| C6-H24 | 1.094 |
| C6-H25 | 1.090 |
| C7-H26 | 1.095 |
| C9-H27 | 1.090 |
| C9-H28 | 1.090 |
| C10-H29 | 1.094 |
| C11-H30 | 1.095 |
| C11-H31 | 1.092 |
| C12-H32 | 1.091 |
| C12-H33 | 1.094 |
| C13-H34 | 1.091 |
| C13-H35 | 1.094 |
| C14-H36 | 1.091 |
| C14-H37 | 1.091 |
| C15-H38 | 1.096 |
| C16-H39 | 1.095 |

| angle | value (degrees) |
| --- | --- |
| O1-C2-N3 | 110.2 |
| C2-N3-C4 | 111.9 |
| C2-N3-C16 | 116.6 |
| C4-N3-C16 | 109.7 |
| N3-C4-C5 | 113.4 |
| C4-C5-C6 | 111.6 |
| C5-C6-C7 | 110.0 |
| C6-C7-S8 | 110.9 |
| C6-C7-C16 | 109.2 |
| S8-C7-C16 | 110.4 |
| C7-S8-C9 | 97.0 |
| S8-C9-C10 | 115.8 |
| C9-C10-C11 | 107.5 |
| C9-C10-C15 | 112.8 |